Computed conformers (gas phase, atoms numbered as in the SMILES, hydrogens last, from a machine-learned potential, ±0.004 eV):

Fc1ccc(OC(F)(F)F)o1:

conformer	shape	ΔE (eV)
1	C4-C5-O6-C7 0°; C5-O6-C7-F8 -60°	0.000
2	C4-C5-O6-C7 -179°; C5-O6-C7-F8 -62°	0.077

N#CCc1ccc(-c2ccco2)o1:

conformer	shape	ΔE (eV)
1	C2-C3-C4-C5 -117°; C6-C7-C8-C9 179°	0.000
2	C2-C3-C4-C5 -1°; C6-C7-C8-C9 8°	0.036
3	C2-C3-C4-C5 -179°; C6-C7-C8-C9 -1°	0.173

N#Cc1ccc(-c2ccc(B(O)O)o2)cc1:

conformer	shape	ΔE (eV)
1	C5-C6-C7-C8 0°; C9-C10-B11-O12 -180°; C10-B11-O12-H21 0°; C10-B11-O13-H22 -180°	0.000
2	C5-C6-C7-C8 6°; C9-C10-B11-O12 -180°; C10-B11-O12-H21 180°; C10-B11-O13-H22 0°	0.086
3	C5-C6-C7-C8 0°; C9-C10-B11-O12 180°; C10-B11-O12-H21 0°; C10-B11-O13-H22 0°	0.109

N#Cc1ccc(-c2ccc([C@H]3CO3)o2)cc1:

conformer	shape	ΔE (eV)
1	C5-C6-C7-C8 -5°; C9-C10-C11-C12 158°	0.000
2	C5-C6-C7-C8 180°; C9-C10-C11-C12 -59°	0.021
3	C5-C6-C7-C8 -178°; C9-C10-C11-C12 14°	0.043

N#Cc1ccc(C(=O)O)o1:

conformer	shape	ΔE (eV)
1	C5-C6-C7-O8 0°; C6-C7-O9-H13 180°	0.000
2	C5-C6-C7-O8 -180°; C6-C7-O9-H13 180°	0.011
3	C5-C6-C7-O8 1°; C6-C7-O9-H13 0°	0.104
4	C5-C6-C7-O8 -180°; C6-C7-O9-H13 0°	0.287

N#Cc1ccc(C(F)F)o1:

conformer	shape	ΔE (eV)
1	C5-C6-C7-F8 -60°	0.000
2	C5-C6-C7-F8 121°	0.000